**Geometry (computed, gas phase, Å, at the energy minimum)**

46
C19H25NO
C -0.53 2.23 1.99
H 0.74 -4.81 -3.39
H 0.77 -4.72 0.19
C 0.48 4.13 0.83
H -1.55 -3.74 -2.54
C 0.58 1.46 1.76
H -1.18 -3.37 0.10
H 1.68 -0.31 2.21
C -0.19 -0.91 1.31
C -0.62 3.57 1.55
O 0.65 -2.81 -3.53
H 0.42 -2.09 -2.92
H -2.69 6.27 1.54
C -1.73 -1.27 -1.33
H 2.45 3.75 0.06
H 0.27 0.10 -0.54
H -0.88 -5.09 -1.61
H 1.48 -3.13 0.43
C 1.62 3.33 0.60
H -0.77 7.25 0.29
H -2.59 3.95 2.33
C 0.32 -0.91 -0.13
H -1.37 1.82 2.54
C 0.61 -3.97 -2.72
H 2.29 -4.86 -1.61
H 1.38 -1.18 -0.14
C 0.64 0.02 2.20
H 1.23 5.89 -0.15
C -0.43 -3.20 -0.69
C 0.40 5.47 0.39
H -0.15 -1.92 1.72
C -1.76 4.38 1.79
C -0.70 -4.06 -1.93
H -1.67 -0.22 -1.58
C -1.81 5.67 1.35
H 2.38 -3.12 -1.83
C 1.67 2.03 1.05
H -2.40 -1.40 -0.48
C 0.94 -3.75 -0.29
H -2.17 -1.79 -2.18
N -0.38 -1.78 -1.07
C 1.70 -3.94 -1.62
H 2.55 1.43 0.86
H 0.27 -0.05 3.23
H -1.23 -0.59 1.33
C -0.72 6.23 0.64
SMILES: CN(CCCc1ccc2ccccc2c1)[C@@H]1CC[C@H](O)C1